## Binding of pairs of molecules, computed (gas phase, best geometry found, against the relaxed molecules far apart, ±0.4 kJ/mol)

pair	energy gained on contact (kJ/mol)	closest contact
O=C(O)[C@@H](F)Cl with Br	22.7	O···H 2.02 Å
N[C@@H]1C[C@@H]1Cl with c1ccncc1	25.5	H···N 2.16 Å
O=C(S)CCCl with CO	32.0	O···H 1.94 Å
Oc1ccccn1 with C=CC=O	33.7	H···O 1.84 Å
OC(O)S with NC=O	51.0	H···O 1.75 Å
NC(N)=[NH2+] with C=O	74.1	H···O 1.99 Å